One bond to hydrogen stretched or pressed, computed positions (Å) and forces (meV/Å, ±9). Atoms in the order of the SMILES, hydrogens last

| molecule | bond | relaxed length (Å) | length (Å) | force on H, away from its neighbour (meV/Å) | energy above the relaxed shape (meV) |
| --- | --- | --- | --- | --- | --- |
| CCNC(=O)C(N)N | C6–H15 | 1.097 | 0.965 | 6095 | 350 |

CCNC(=O)C(N)N

19
positions, forces
C 2.375 1.223 0.683 -1 -17 1
C 2.090 0.116 -0.319 9 14 -17
N 0.678 -0.006 -0.621 12 -3 -17
C -0.154 -0.689 0.181 14 125 51
O 0.199 -1.290 1.186 22 -31 20
C -1.616 -0.723 -0.283 548 4798 3151
N -2.442 -0.753 0.909 -86 41 126
N -1.913 0.397 -1.163 35 149 39
H 2.053 2.189 0.295 3 6 -1
H 3.442 1.277 0.898 -10 2 -5
H 1.844 1.026 1.611 1 4 7
H 2.421 -0.840 0.080 6 -11 9
H 2.616 0.294 -1.255 3 0 -3
H 0.244 0.514 -1.367 3 0 17
H -1.693 -1.522 -0.819 -553 -5066 -3345
H -3.314 -1.235 0.739 29 -10 -7
H -1.939 -1.249 1.636 -11 3 2
H -2.721 0.189 -1.732 -23 -8 0
H -2.159 1.192 -0.586 -2 2 -27